Bond dissociation enthalpy by substituent, calculated (gas phase, 298.15 K, ±0.02 eV)

substituent    molecule            product                      bond dissociation enthalpy (eV)
aminomethyl    COC(=O)CC(N)CN      COC(=O)CC([NH])CN + [H]      4.371
isopropenyl    C=C(C)C(N)CC(=O)OC  C=C(C)C([NH])CC(=O)OC + [H]  4.430
H              COC(=O)CCN          COC(=O)CC[NH] + [H]          4.380
allyl          C=CCC(N)CC(=O)OC    C=CCC([NH])CC(=O)OC + [H]    4.398
hydroxy        COC(=O)CC(N)O       COC(=O)CC([NH])O + [H]       4.459
fluoromethyl   COC(=O)CC(N)CF      COC(=O)CC([NH])CF + [H]      4.408
formyl         COC(=O)CC(N)C=O     COC(=O)CC([NH])C=O + [H]     4.422
methoxymethyl  COCC(N)CC(=O)OC     COCC([NH])CC(=O)OC + [H]     4.438